Calculated positions (Å), a relaxed molecule. Atoms in the order of the SMILES, hydrogens last

| atom | x (Å) | y (Å) | z (Å) |
| --- | --- | --- | --- |
| C1 | -1.737 | 1.180 | -0.217 |
| C2 | -0.833 | -0.009 | -0.200 |
| O3 | -1.159 | -1.146 | -0.448 |
| C4 | 0.622 | 0.237 | 0.203 |
| O5 | 1.008 | 1.280 | 0.666 |
| C6 | 1.570 | -0.928 | -0.058 |
| O7 | 2.002 | -1.156 | -1.152 |
| O8 | 1.871 | -1.598 | 1.056 |
| H9 | -1.371 | 1.903 | -0.946 |
| H10 | -1.715 | 1.673 | 0.753 |
| H11 | -2.744 | 0.866 | -0.467 |
| H12 | 2.485 | -2.302 | 0.808 |

SMILES: CC(=O)C(=O)C(=O)O